Proton affinities, calculated (isolated molecules, 298.15 K, from a machine-learned potential, ±1.9 kJ/mol)

NCC([SiH3])CCO:

ion formed: atom | proton affinity (kJ/mol)
[NH3+]CC([SiH3])CCO: N | 964.7

CCCCCC=O:

CCCCCC=[OH+]: O | 792.2

N#CC=C(O)CCO:

[NH+]#CC=C(O)CCO: N | 862.0
N#CC=C(O)CC[OH2+]: O | 801.7

COC(=O)C(Cl)CO:

COC(=[OH+])C(Cl)CO: O | 839.5
C[OH+]C(=O)C(Cl)CO: O | 772.4

C=CC(F)C=O:

C=CC(F)C=[OH+]: O | 764.8

OCCSCC1CCC1:

OCC[SH+]CC1CCC1: S | 870.9

C=CCC(Cl)CCO:

C=CCC(Cl)CC[OH2+]: O | 813.8

CCC1CC(=O)N(S)C1:

CCC1CC(=[OH+])N(S)C1: O | 892.6

C1CSC2SCOC2C1:

C1C[SH+]C2SCOC2C1: S | 864.3
C1CSC2[SH+]COC2C1: S | 834.7
C1CSC2SC[OH+]C2C1: O | 803.2

C=Cc1c[nH]c(C)n1:

C=Cc1c[nH]c(C)[nH+]1: N | 969.6

C=CCCC(=O)CC#N:

C=CCCC(=[OH+])CC#N: O | 803.0
C=CCCC(=O)CC#[NH+]: N | 797.5